Computed conformers (isolated molecules, atoms numbered as in the SMILES, hydrogens last, machine-learned potential, ±0.4 kJ/mol)

C=C[C@H](C=O)S/C=C\B(O)O:

conformer	shape	ΔE (kJ/mol)
1	C1-C2-C3-C4 29°; C2-C3-C4-O5 -116°; C2-C3-S6-C7 -161°; C3-S6-C7-C8 -124°; C7-C8-B9-O10 37°; hydrogen bond O10-H···O5 1.96 Å	0.0
2	C1-C2-C3-C4 -131°; C2-C3-C4-O5 -9°; C2-C3-S6-C7 -73°; C3-S6-C7-C8 -145°; C7-C8-B9-O10 -170°	12.1
3	C1-C2-C3-C4 27°; C2-C3-C4-O5 -117°; C2-C3-S6-C7 61°; C3-S6-C7-C8 -128°; C7-C8-B9-O10 5°	14.3
4	C1-C2-C3-C4 -119°; C2-C3-C4-O5 119°; C2-C3-S6-C7 57°; C3-S6-C7-C8 180°; C7-C8-B9-O10 0°	24.6

O=C(Oc1ccon1)[C@]12CCCC[C@H]1CCC2:

conformer	shape	ΔE (kJ/mol)
1	O1-C2-O3-C4 -1°; C2-O3-C4-C5 20°; O1-C2-C9-C10 126°; C2 on C9 axial; C17 on C9 equatorial; C15 on C14 axial	0.0
2	O1-C2-O3-C4 0°; C2-O3-C4-C5 -37°; O1-C2-C9-C10 -14°; C2 on C9 axial; C17 on C9 equatorial; C15 on C14 axial	0.2
3	O1-C2-O3-C4 0°; C2-O3-C4-C5 12°; O1-C2-C9-C10 -119°; C2 on C9 equatorial; C17 on C9 axial; C15 on C14 equatorial	1.4
4	O1-C2-O3-C4 -1°; C2-O3-C4-C5 25°; O1-C2-C9-C10 110°; C2 on C9 equatorial; C17 on C9 axial; C15 on C14 equatorial	3.5